Bonds broken and formed, calculated (isolated molecules, 298.15 K, bond dissociation enthalpies in kJ/mol, from a machine-learned potential, ±2 kJ/mol):

CC(CC=O)C(=O)O + hydrogen peroxide (OO) → water (O) + CC(CC=O)C(=O)OO: ΔH -19 kJ/mol
  broken: H-O in CC(CC=O)C(=O)O 461, O-O in hydrogen peroxide (OO) 210
  formed: H-O in water (O) 496, O-O in CC(CC=O)C(=O)OO 194

CC(=O)C1CC(C(C)(C)C)C(=O)O1 + chlorine (ClCl) → CC(=O)C1CC(Cl)C(=O)O1 + CC(C)(C)Cl: ΔH -89 kJ/mol
  broken: C-C in CC(=O)C1CC(C(C)(C)C)C(=O)O1 342, Cl-Cl in chlorine (ClCl) 242
  formed: C-Cl in CC(=O)C1CC(Cl)C(=O)O1 316, C-Cl in CC(C)(C)Cl 357

CSC1CC(C)CCC1=O + hydrogen fluoride (F) → fluoromethane (CF) + CSC1CCCCC1=O: ΔH 68 kJ/mol
  broken: C-C in CSC1CC(C)CCC1=O 376, F-H in hydrogen fluoride (F) 570
  formed: C-F in fluoromethane (CF) 461, C-H in CSC1CCCCC1=O 417